Tautomers (calculated, isolated molecules, 298.15 K, ±1.9 kJ/mol):

tautomer A	tautomer B	ΔH (A to B) (kJ/mol)	ΔG (A to B) (kJ/mol)
O=C(O)C1=CC=CC(=Cc2ccccc2)N1	O=C(O)c1cccc(Cc2ccccc2)n1	-73.0	-71.9
O=C(O)c1cccc(=S)[nH]1	O=C(O)c1cccc(S)n1	-10.4	-11.4
O=CC1=CC=CC(=Cc2ccccc2)N1	O=Cc1cccc(Cc2ccccc2)n1	-59.9	-60.2
O=Cc1cccc(=O)[nH]1	O=Cc1cccc(O)n1	2.2	2.1
O=c1cccc([N+](=O)[O-])[nH]1	O=[N+]([O-])c1cccc(O)n1	-7.9	-7.7
O=[N+]([O-])c1cccc(=S)[nH]1	O=[N+]([O-])c1cccc(S)n1	-15.1	-16.9